Geometry of COCN[C@]12SCC[C@H]1[C@H](N)[C@@]2(C)C(=O)O, C10H18N2O3S (computed, isolated molecules, Å, at the energy minimum)

Rotational constants (GHz): 0.622, 0.473, 0.368

34
COCN[C@]12SCC[C@H]1[C@H](N)[C@@]2(C)C(=O)O C10H18N2O3S
C -0.7815 0.9099 0.1960
H 0.0355 -3.0886 -1.3303
C -0.2494 1.5107 1.5188
H -2.3865 -0.3478 -0.5326
H -1.6915 2.7252 2.2528
H -0.7847 2.0326 3.4035
C 0.2481 -2.0175 -1.3216
H 2.2446 -0.3346 3.0426
S 1.9316 0.4540 -0.4745
H -0.0364 -0.4709 2.3896
H -2.1940 -0.3642 1.2347
C -2.1517 0.2581 0.3416
O -0.7027 -1.3600 -2.1761
O -0.9006 3.0775 -0.7926
H 0.4380 -1.6146 -3.8915
N -1.2433 1.8557 2.5178
H 0.4352 2.3268 1.2765
C 2.0151 0.3140 2.1973
H -0.6570 -1.8734 0.4802
C -0.5739 -1.7934 -3.5207
H -0.7354 0.3807 -2.1338
H 3.0212 -1.1506 0.9381
H 2.2424 1.3390 2.4920
H -2.9144 1.0262 0.4557
C 2.8701 -0.0739 0.9865
H -1.2812 -1.2227 -4.1143
C 0.5476 0.2162 1.7746
C 0.3929 -0.1403 0.2783
N 0.1786 -1.5486 0.0130
H -0.8045 -2.8574 -3.6040
H 1.2469 -1.8345 -1.7219
H 3.8387 0.4203 0.9689
C -0.8138 1.8887 -0.9580
O -0.7839 1.3573 -2.1868